Geometry and vibrations (calculated, isolated molecules, Å, at the energy minimum)

**O=S(=O)(c1c[nH]nn1)[C@@H]1CC[C@H](CNc2cnncn2)CC1, C12H17N7O2S**

Frequencies (harmonic, cm-1): 26, 38, 48, 75, 76, 85, 94, 148, 172, 180, 186, 214, 253, 262, 271, 302, 330, 356, 367, 387, 390, 419, 449, 484, 535, 540, 561, 576, 619, 630, 641, 662, 677, 695, 711, 737, 748, 795, 836, 858, 859, 880, 902, 910, 955, 971, 983, 989, 992, 1004, 1012, 1037, 1046, 1053, 1058, 1075, 1129, 1132, 1141, 1148, 1166, 1176, 1205, 1217, 1239, 1245, 1279, 1296, 1300, 1302, 1315, 1328, 1333, 1340, 1348, 1357, 1372, 1376, 1390, 1394, 1401, 1412, 1424, 1465, 1482, 1485, 1492, 1496, 1502, 1509, 1555, 1569, 1602, 1638, 3024, 3041, 3049, 3051, 3058, 3068, 3076, 3089, 3095, 3104, 3120, 3128, 3184, 3192, 3292, 3600, 3655
Zero-point energy: 196.6 kcal/mol
Entropy at 298.15 K (vibrations below 60 cm^-1 counted as 60): 587.4 J/(mol K)
Rotational constants (GHz): 0.340, 0.290, 0.191

39
C12H17N7O2S
O -0.43 1.65 -1.21
S 0.96 1.92 -0.91
O 1.71 2.76 -1.79
C 0.96 2.60 0.70
C -0.12 2.88 1.51
N 0.46 3.33 2.63
N 1.80 3.33 2.55
N 2.11 2.88 1.37
C 1.85 0.40 -0.66
C 2.04 -0.32 -2.01
C 0.81 -1.10 -2.43
C 0.38 -2.16 -1.38
C -1.15 -2.27 -1.30
N -1.82 -1.04 -0.90
C -2.18 -0.76 0.37
C -2.64 0.55 0.69
N -2.89 0.92 1.91
N -2.77 0.00 2.91
C -2.42 -1.22 2.55
N -2.09 -1.67 1.33
C 1.06 -1.93 -0.02
C 1.15 -0.47 0.40
H -1.18 2.78 1.39
H 0.02 3.64 3.48
H 2.82 0.76 -0.30
H 2.32 0.41 -2.77
H 2.89 -0.99 -1.89
H 0.00 -0.39 -2.61
H 1.00 -1.59 -3.39
H 0.71 -3.14 -1.73
H -1.43 -3.04 -0.58
H -1.54 -2.55 -2.28
H -1.71 -0.24 -1.49
H -2.75 1.30 -0.09
H -2.36 -1.94 3.36
H 2.07 -2.34 -0.07
H 0.52 -2.49 0.75
H 0.15 -0.08 0.59
H 1.69 -0.39 1.34

**O=C(NC1CCCCC1)c1nc2ccccc2s1, C14H16N2OS**

Frequencies (harmonic, cm-1): 25, 31, 49, 74, 102, 123, 200, 204, 215, 232, 272, 331, 340, 353, 414, 434, 438, 455, 474, 506, 513, 542, 572, 598, 602, 716, 732, 743, 770, 774, 789, 801, 834, 861, 870, 889, 908, 924, 946, 962, 989, 996, 1033, 1052, 1070, 1079, 1096, 1104, 1128, 1145, 1173, 1182, 1187, 1224, 1268, 1270, 1291, 1292, 1304, 1313, 1341, 1349, 1360, 1374, 1387, 1389, 1391, 1415, 1468, 1488, 1492, 1493, 1494, 1499, 1512, 1532, 1573, 1603, 1645, 1734, 3008, 3019, 3019, 3027, 3028, 3048, 3078, 3079, 3082, 3086, 3095, 3189, 3199, 3209, 3215, 3601
Zero-point energy: 176.3 kcal/mol
Entropy at 298.15 K (vibrations below 60 cm^-1 counted as 60): 523.3 J/(mol K)
Rotational constants (GHz): 1.153, 0.156, 0.143

34
C14H16N2OS
O 1.49 -1.49 -1.16
C 0.90 -0.51 -0.75
N 0.26 -0.42 0.43
C 0.17 -1.54 1.34
C -0.10 -1.02 2.75
C -0.20 -2.18 3.74
C -1.26 -3.19 3.31
C -0.99 -3.69 1.90
C -0.90 -2.53 0.91
C 0.83 0.74 -1.57
N 0.21 1.82 -1.21
C 0.34 2.78 -2.20
C -0.20 4.07 -2.14
C 0.01 4.93 -3.20
C 0.76 4.52 -4.32
C 1.30 3.25 -4.39
C 1.09 2.38 -3.32
S 1.63 0.75 -3.11
H -0.22 0.45 0.62
H 1.14 -2.04 1.32
H 0.70 -0.33 3.05
H -1.04 -0.46 2.75
H 0.77 -2.68 3.80
H -0.42 -1.80 4.74
H -1.29 -4.02 4.01
H -2.24 -2.71 3.34
H -0.05 -4.25 1.88
H -1.77 -4.39 1.58
H -1.86 -2.01 0.87
H -0.67 -2.89 -0.09
H -0.77 4.37 -1.27
H -0.40 5.92 -3.18
H 0.91 5.21 -5.14
H 1.88 2.94 -5.25

**c1ncc2ncoc2n1, C5H3N3O**

Frequencies (harmonic, cm-1): 233, 248, 413, 455, 565, 615, 648, 663, 807, 812, 895, 900, 927, 944, 998, 1092, 1132, 1194, 1249, 1296, 1321, 1354, 1421, 1478, 1554, 1636, 1658, 3199, 3210, 3282
Zero-point energy: 51.7 kcal/mol
Entropy at 298.15 K (vibrations below 60 cm^-1 counted as 60): 320.2 J/(mol K)
Rotational constants (GHz): 4.212, 1.791, 1.257

12
C5H3N3O
C 2.05 -0.06 -0.21
N 1.52 -0.48 -1.36
C 0.19 -0.54 -1.46
C -0.58 -0.15 -0.38
N -1.95 -0.07 -0.13
C -1.99 0.38 1.08
O -0.80 0.62 1.70
C 0.11 0.28 0.75
N 1.41 0.34 0.90
H 3.13 -0.03 -0.17
H -0.23 -0.88 -2.39
H -2.87 0.58 1.67

**CSCC(=N)C(C)=O, C5H9NOS**

Frequencies (harmonic, cm-1): 48, 58, 108, 125, 161, 192, 243, 310, 346, 351, 530, 574, 598, 725, 776, 792, 837, 945, 960, 983, 1030, 1036, 1072, 1199, 1220, 1264, 1362, 1389, 1421, 1443, 1468, 1473, 1478, 1494, 1687, 1754, 3046, 3060, 3065, 3113, 3133, 3135, 3151, 3170, 3368
Zero-point energy: 85.3 kcal/mol
Entropy at 298.15 K (vibrations below 60 cm^-1 counted as 60): 411.9 J/(mol K)
Rotational constants (GHz): 3.601, 0.906, 0.827

17
C5H9NOS
C 2.33 0.61 1.50
S 0.80 1.44 1.96
C -0.05 1.34 0.38
C -0.59 -0.04 0.04
N -0.66 -1.04 0.83
C -1.09 -0.21 -1.37
C -1.67 -1.54 -1.75
O -1.01 0.73 -2.14
H 2.95 0.58 2.39
H 2.84 1.17 0.72
H 2.14 -0.41 1.17
H 0.59 1.69 -0.42
H -0.89 2.04 0.42
H -0.29 -0.77 1.75
H -0.92 -2.32 -1.60
H -1.99 -1.50 -2.79
H -2.50 -1.78 -1.10

**NCOC(=O)OCc1ccc([N+](=O)[O-])cc1, C9H10N2O5**

Frequencies (harmonic, cm-1): 16, 31, 49, 56, 80, 109, 128, 184, 218, 252, 299, 324, 379, 401, 417, 430, 452, 517, 529, 599, 640, 652, 701, 710, 767, 794, 816, 826, 852, 870, 885, 887, 926, 968, 988, 998, 1021, 1037, 1114, 1124, 1133, 1183, 1198, 1243, 1286, 1297, 1313, 1338, 1351, 1387, 1403, 1406, 1440, 1452, 1499, 1508, 1536, 1587, 1653, 1657, 1673, 1780, 3092, 3114, 3152, 3181, 3190, 3206, 3236, 3236, 3546, 3642
Zero-point energy: 124.3 kcal/mol
Entropy at 298.15 K (vibrations below 60 cm^-1 counted as 60): 510.7 J/(mol K)
Rotational constants (GHz): 1.235, 0.217, 0.206

26
C9H10N2O5
N -4.42 -1.60 1.03
C -3.23 -2.21 0.59
O -2.02 -1.87 1.35
C -1.59 -0.64 1.16
O -2.09 0.18 0.42
O -0.52 -0.43 1.92
C 0.11 0.85 1.74
C 0.99 0.86 0.52
C 2.21 0.18 0.55
C 3.02 0.15 -0.57
C 2.60 0.82 -1.71
N 3.46 0.81 -2.90
O 4.49 0.15 -2.84
O 3.09 1.44 -3.87
C 1.40 1.51 -1.77
C 0.59 1.51 -0.64
H -4.39 -0.60 0.91
H -4.64 -1.83 1.99
H -3.04 -1.94 -0.45
H -3.28 -3.29 0.70
H 0.70 0.99 2.65
H -0.66 1.62 1.68
H 2.52 -0.33 1.45
H 3.97 -0.37 -0.58
H 1.11 2.01 -2.68
H -0.37 2.02 -0.66